## Calculated bond dissociation enthalpies (isolated molecules, 298.15 K, some bonds left out, from a machine-learned potential, ±0.02 eV)

### CC(=O)ON1C=CC=CC1

bond: radicals formed, bond dissociation enthalpy (eV)
- N-O: CC([O])=O + C1=CC[N]C=C1, 1.329
- C-O: C[C]=O (acetyl radical) + [O]N1C=CC=CC1, 2.515
- C-H: CC(=O)ON1[CH]C=CC=C1 + [H] (hydrogen atom), 3.108
- C-C: [CH3] (methyl radical) + O=[C]ON1C=CC=CC1, 4.026
- C-H: [CH2]C(=O)ON1C=CC=CC1 + [H] (hydrogen atom), 4.269
- C-H: CC(=O)ON1[C]=CC=CC1 + [H] (hydrogen atom), 4.729
- C-H: CC(=O)ON1C=C[C]=CC1 + [H] (hydrogen atom), 4.858
- C-H: CC(=O)ON1C=CC=[C]C1 + [H] (hydrogen atom), 4.883
- C-H: CC(=O)ON1C=[C]C=CC1 + [H] (hydrogen atom), 4.991

### CC(C)N1C=CC=CC1

- C-N: C[CH]C (isopropyl radical) + C1=CC[N]C=C1, 2.602
- C-H: CC(C)N1[CH]C=CC=C1 + [H] (hydrogen atom), 2.930
- C-C: [CH3] (methyl radical) + C[CH]N1C=CC=CC1, 3.395
- C-H: C[C](C)N1C=CC=CC1 + [H] (hydrogen atom), 3.912
- C-H: [CH2]C(C)N1C=CC=CC1 + [H] (hydrogen atom), 4.394
- C-H: CC(C)N1[C]=CC=CC1 + [H] (hydrogen atom), 4.627
- C-H: CC(C)N1C=C[C]=CC1 + [H] (hydrogen atom), 4.807
- C-H: CC(C)N1C=CC=[C]C1 + [H] (hydrogen atom), 4.854
- C-H: CC(C)N1C=[C]C=CC1 + [H] (hydrogen atom), 5.011

### CCN1C=CC=CC1

- C-N: [CH2]C (ethyl radical) + C1=CC[N]C=C1, 2.635
- C-H: CCN1[CH]C=CC=C1 + [H] (hydrogen atom), 2.924
- C-C: [CH3] (methyl radical) + [CH2]N1C=CC=CC1, 3.435
- C-H: C[CH]N1C=CC=CC1 + [H] (hydrogen atom), 3.836
- C-H: [CH2]CN1C=CC=CC1 + [H] (hydrogen atom), 4.391
- C-H: CCN1[C]=CC=CC1 + [H] (hydrogen atom), 4.658
- C-H: CCN1C=C[C]=CC1 + [H] (hydrogen atom), 4.810
- C-H: CCN1C=CC=[C]C1 + [H] (hydrogen atom), 4.856
- C-H: CCN1C=[C]C=CC1 + [H] (hydrogen atom), 5.018

### CN1C=CC=CC1

- C-N: [CH3] (methyl radical) + C1=CC[N]C=C1, 2.634
- C-H: CN1[CH]C=CC=C1 + [H] (hydrogen atom), 2.969
- C-H: [CH2]N1C=CC=CC1 + [H] (hydrogen atom), 3.913
- C-H: CN1[C]=CC=CC1 + [H] (hydrogen atom), 4.701
- C-H: CN1C=C[C]=CC1 + [H] (hydrogen atom), 4.819
- C-H: CN1C=CC=[C]C1 + [H] (hydrogen atom), 4.867
- C-H: CN1C=[C]C=CC1 + [H] (hydrogen atom), 5.013

### COC(=O)N1C=CC=CC1

- C-H: COC(=O)N1[CH]C=CC=C1 + [H] (hydrogen atom), 3.000
- C-N: CO[C]=O + C1=CC[N]C=C1, 3.332
- C-O: C[O] (methoxy radical) + O=[C]N1C=CC=CC1, 4.269
- C-H: [CH2]OC(=O)N1C=CC=CC1 + [H] (hydrogen atom), 4.315
- C-H: COC(=O)N1[C]=CC=CC1 + [H] (hydrogen atom), 4.831
- C-H: COC(=O)N1C=CC=[C]C1 + [H] (hydrogen atom), 4.846
- C-H: COC(=O)N1C=[C]C=CC1 + [H] (hydrogen atom), 4.986

### CON1C=CC=CC1

- N-O: C[O] (methoxy radical) + C1=CC[N]C=C1, 1.389
- C-O: [CH3] (methyl radical) + [O]N1C=CC=CC1, 2.013
- C-H: CON1[CH]C=CC=C1 + [H] (hydrogen atom), 3.026
- C-H: [CH2]ON1C=CC=CC1 + [H] (hydrogen atom), 4.214
- C-H: CON1[C]=CC=CC1 + [H] (hydrogen atom), 4.605
- C-H: CON1C=C[C]=CC1 + [H] (hydrogen atom), 4.846
- C-H: CON1C=CC=[C]C1 + [H] (hydrogen atom), 4.871
- C-H: CON1C=[C]C=CC1 + [H] (hydrogen atom), 4.986

### COc1ccc(N2C=CC=CC2)cc1

- C-O: [CH3] (methyl radical) + [O]c1ccc(N2C=CC=CC2)cc1, 2.547
- C-H: COc1ccc(N2[CH]C=CC=C2)cc1 + [H] (hydrogen atom), 2.965
- C-N: COc1cc[c]cc1 + C1=CC[N]C=C1, 3.379
- C-H: [CH2]Oc1ccc(N2C=CC=CC2)cc1 + [H] (hydrogen atom), 4.216
- C-O: C[O] (methoxy radical) + [c]1ccc(N2C=CC=CC2)cc1, 4.404
- C-H: COc1ccc(N2[C]=CC=CC2)cc1 + [H] (hydrogen atom), 4.717
- C-H: COc1ccc(N2C=C[C]=CC2)cc1 + [H] (hydrogen atom), 4.827
- C-H: COc1ccc(N2C=CC=[C]C2)cc1 + [H] (hydrogen atom), 4.846
- C-H: COc1[c]cc(N2C=CC=CC2)cc1 + [H] (hydrogen atom), 4.875
- C-H: COc1c[c]c(N2C=CC=CC2)cc1 + [H] (hydrogen atom), 4.877
- C-H: COc1ccc(N2C=[C]C=CC2)cc1 + [H] (hydrogen atom), 5.031

### CS(=O)N1C=CC=CC1

- N-S: C[S]=O + C1=CC[N]C=C1, 1.330
- C-S: [CH3] (methyl radical) + O=[S]N1C=CC=CC1, 2.330
- C-H: CS(=O)N1[CH]C=CC=C1 + [H] (hydrogen atom), 3.054
- C-H: [CH2]S(=O)N1C=CC=CC1 + [H] (hydrogen atom), 4.400
- C-H: CS(=O)N1[C]=CC=CC1 + [H] (hydrogen atom), 4.736
- C-H: CS(=O)N1C=C[C]=CC1 + [H] (hydrogen atom), 4.848
- C-H: CS(=O)N1C=CC=[C]C1 + [H] (hydrogen atom), 4.857
- C-H: CS(=O)N1C=[C]C=CC1 + [H] (hydrogen atom), 5.008